Electron affinities of radicals, calculated (isolated molecules, 298.15 K, ±0.5 kcal/mol)

radical,anion,electron affinity (kcal/mol)
O=C([CH]O)C(O)[SiH3],O=C([CH-]O)C(O)[SiH3],44.7
O=C(CO)[C](O)c1ccco1,O=C(CO)[C-](O)c1ccco1,45.3
O=C([CH]O)C(O)c1ccco1,O=C([CH-]O)C(O)c1ccco1,45.4
O=C([CH]O)C(O)S,O=C([CH-]O)C(O)S,48.4
O=C([CH]O)C(O)c1ccc(Cl)cc1,O=C([CH-]O)C(O)c1ccc(Cl)cc1,49.0
O=C(CO)[C](O)S,O=C(CO)[C-](O)S,50.3
O=C(CO)[C](O)[SiH3],O=C(CO)[C-](O)[SiH3],50.5
O=C(CO)[C](O)c1ccc(Cl)cc1,O=C(CO)[C-](O)c1ccc(Cl)cc1,52.7
O=C([CH]O)C(O)c1ccc([N+](=O)[O-])cc1,O=C([CH-]O)C(O)c1ccc([N+](=O)[O-])cc1,54.4
O=C([CH]O)C(O)[N+](=O)[O-],O=C([CH-]O)C(O)[N+](=O)[O-],58.7
[O]CC(=O)C(O)c1ccco1,O=C(C[O-])C(O)c1ccco1,60.4
O=C(CO)[C](O)c1ccc([N+](=O)[O-])cc1,O=C(CO)[C-](O)c1ccc([N+](=O)[O-])cc1,64.9
[O]C([SiH3])C(=O)CO,O=C(CO)C([O-])[SiH3],65.5
O=C(CO)C(O)[S],O=C(CO)C(O)[S-],72.2
[O]C(C(=O)CO)c1ccco1,O=C(CO)C([O-])c1ccco1,73.5
[O]C(C(=O)CO)c1ccc(Cl)cc1,O=C(CO)C([O-])c1ccc(Cl)cc1,78.0
[O]C(C(=O)CO)c1ccc([N+](=O)[O-])cc1,O=C(CO)C([O-])c1ccc([N+](=O)[O-])cc1,83.9